A relaxed molecule, calculated positions (nm). Atoms in the order of the SMILES, hydrogens last

c1cc(CO[SiH2]c2ccncc2)ccn1

| atom | x (nm) | y (nm) | z (nm) |
| --- | --- | --- | --- |
| C1 | -0.2594 | 0.1348 | -0.0684 |
| C2 | -0.2341 | -0.0004 | -0.0503 |
| C3 | -0.1557 | -0.0403 | 0.0576 |
| C4 | -0.1214 | -0.1856 | 0.0770 |
| O5 | -0.0716 | -0.2428 | -0.0433 |
| Si6 | 0.0878 | -0.2357 | -0.0824 |
| C7 | 0.1528 | -0.0624 | -0.0601 |
| C8 | 0.1079 | 0.0446 | -0.1381 |
| C9 | 0.1501 | 0.1735 | -0.1087 |
| N10 | 0.2342 | 0.2029 | -0.0090 |
| C11 | 0.2789 | 0.1010 | 0.0644 |
| C12 | 0.2414 | -0.0314 | 0.0432 |
| C13 | -0.1077 | 0.0583 | 0.1425 |
| C14 | -0.1383 | 0.1914 | 0.1157 |
| N15 | -0.2125 | 0.2308 | 0.0121 |
| H16 | -0.3196 | 0.1683 | -0.1518 |
| H17 | -0.2728 | -0.0733 | -0.1202 |
| H18 | -0.2104 | -0.2423 | 0.1044 |
| H19 | -0.0491 | -0.1958 | 0.1585 |
| H20 | 0.0956 | -0.2806 | -0.2220 |
| H21 | 0.1670 | -0.3225 | 0.0073 |
| H22 | 0.0384 | 0.0288 | -0.2196 |
| H23 | 0.1144 | 0.2575 | -0.1669 |
| H24 | 0.3476 | 0.1264 | 0.1442 |
| H25 | 0.2810 | -0.1088 | 0.1078 |
| H26 | -0.0448 | 0.0333 | 0.2269 |
| H27 | -0.1002 | 0.2700 | 0.1795 |

Angles: C2–C1–N15 124°, C1–C2–C3 119°, C2–C3–C4 120°, C2–C3–C13 118°, C4–C3–C13 122°, C3–C4–O5 111°, C4–O5–Si6 122°, O5–Si6–C7 110°, Si6–C7–C8 122°, Si6–C7–C12 121°, C8–C7–C12 117°, C7–C8–C9 120°, C8–C9–N10 124°, C9–N10–C11 117°, N10–C11–C12 124°, C7–C12–C11 120°, C3–C13–C14 119°, C13–C14–N15 124°, C1–N15–C14 117°